**Deprotonation enthalpies, computed (gas phase, 298.15 K, ±2 kJ/mol)**

CC(C)(C)CSCC=O

ion formed	atom	deprotonation enthalpy (kJ/mol)
CC(C)(C)CS[CH-]C=O	C	1476

O=C(CBr)Nc1cccc(-c2ccccc2)c1

ion formed	atom	deprotonation enthalpy (kJ/mol)
O=C(CBr)[N-]c1cccc(-c2ccccc2)c1	N	1424
O=C([CH-]Br)Nc1cccc(-c2ccccc2)c1	C	1489

OCCOC(=S)Cc1ccc(F)cc1

ion formed	atom	deprotonation enthalpy (kJ/mol)
[O-]CCOC(=S)Cc1ccc(F)cc1	O	1508

CCNc1cccc(F)c1

ion formed	atom	deprotonation enthalpy (kJ/mol)
CC[N-]c1cccc(F)c1	N	1502

CC(=O)OC1CC(Cc2ccccc2)OC1=O

ion formed	atom	deprotonation enthalpy (kJ/mol)
CC(=O)O[C-]1CC(Cc2ccccc2)OC1=O	C	1517
[CH2-]C(=O)OC1CC(Cc2ccccc2)OC1=O	C	1518

CC1CC(C=O)CCC1OC(=O)c1ncccn1

ion formed	atom	deprotonation enthalpy (kJ/mol)
CC1C[C-](C=O)CCC1OC(=O)c1ncccn1	C	1502

C=CCc1ccc(CO)o1

ion formed	atom	deprotonation enthalpy (kJ/mol)
C=CCc1ccc(C[O-])o1	O	1551

NCc1cccc(B(O)O)c1

ion formed	atom	deprotonation enthalpy (kJ/mol)
NCc1cccc(B([O-])O)c1	O	1467
[NH-]Cc1cccc(B(O)O)c1	N	1610

Cc1ccc(C2CC(=O)NC2=O)cc1

ion formed	atom	deprotonation enthalpy (kJ/mol)
Cc1ccc(C2CC(=O)[N-]C2=O)cc1	N	1422
Cc1ccc([C-]2CC(=O)NC2=O)cc1	C	1430
Cc1ccc(C2[CH-]C(=O)NC2=O)cc1	C	1486

COc1ccc(C=CC(C=O)C2CCC2)cc1

ion formed	atom	deprotonation enthalpy (kJ/mol)
COc1ccc(C=C[C-](C=O)C2CCC2)cc1	C	1439